## Conformers, computed (isolated molecules, atoms numbered as in the SMILES, hydrogens last, ±0.4 kJ/mol)

### O=S(=O)(NC1(/C=N/O)CCOCC1)c1cncnc1

| conformer | shape | ΔE (kJ/mol) |
| --- | --- | --- |
| 1 | O1-S2-N4-C5 160°; S2-N4-C5-C6 61°; N4-C5-C6-N7 -118°; C6-N7-O8-H22 -179°; O1-S2-C14-C15 42°; N4 on C5 equatorial; C6 on C5 axial | 0.00 |
| 2 | O1-S2-N4-C5 -22°; S2-N4-C5-C6 68°; N4-C5-C6-N7 107°; C6-N7-O8-H22 -180°; O1-S2-C14-C15 0°; N4 on C5 equatorial; C6 on C5 axial | 0.05 |
| 3 | O1-S2-N4-C5 -149°; S2-N4-C5-C6 -43°; N4-C5-C6-N7 -79°; C6-N7-O8-H22 -177°; O1-S2-C14-C15 147°; N4 on C5 equatorial; C6 on C5 axial | 0.18 |
| 4 | O1-S2-N4-C5 33°; S2-N4-C5-C6 65°; N4-C5-C6-N7 -122°; C6-N7-O8-H22 -178°; O1-S2-C14-C15 -9°; N4 on C5 axial; C6 on C5 equatorial | 1.57 |

### O=S(=O)(N[C@]1(C[C@@H]2CCc3nc[nH]c3S2)CO1)[C@@H]1CCOC1

| conformer | shape | ΔE (kJ/mol) |
| --- | --- | --- |
| 1 | O1-S2-N4-C5 -53°; S2-N4-C5-C6 169°; N4-C5-C6-C7 48°; C5-C6-C7-C8 174°; O1-S2-C18-C19 -75° | 0.00 |
| 2 | O1-S2-N4-C5 -144°; S2-N4-C5-C6 110°; N4-C5-C6-C7 -65°; C5-C6-C7-C8 -70°; O1-S2-C18-C19 59° | 3.55 |
| 3 | O1-S2-N4-C5 -7°; S2-N4-C5-C6 93°; N4-C5-C6-C7 65°; C5-C6-C7-C8 50°; O1-S2-C18-C19 -73° | 5.30 |
| 4 | O1-S2-N4-C5 -49°; S2-N4-C5-C6 121°; N4-C5-C6-C7 -62°; C5-C6-C7-C8 -73°; O1-S2-C18-C19 -62° | 6.06 |
| 5 | O1-S2-N4-C5 -115°; S2-N4-C5-C6 97°; N4-C5-C6-C7 -61°; C5-C6-C7-C8 -69°; O1-S2-C18-C19 178° | 7.09 |

### O=S(=O)(N[C@]1(CO)C[C@H]2Nc3cc[nH]c3[C@H]2C1)c1cncnn1

| conformer | shape | ΔE (kJ/mol) |
| --- | --- | --- |
| 1 | O1-S2-N4-C5 -167°; S2-N4-C5-C6 -48°; N4-C5-C6-O7 -65°; C5-C6-O7-H27 -87°; O1-S2-C18-C19 121° | 0.00 |
| 2 | O1-S2-N4-C5 143°; S2-N4-C5-C6 -67°; N4-C5-C6-O7 -55°; C5-C6-O7-H27 156°; O1-S2-C18-C19 5° | 5.77 |
| 3 | O1-S2-N4-C5 -139°; S2-N4-C5-C6 -65°; N4-C5-C6-O7 -62°; C5-C6-O7-H27 84°; O1-S2-C18-C19 26°; hydrogen bond O7-H···N23 1.99 Å | 6.06 |
| 4 | O1-S2-N4-C5 -173°; S2-N4-C5-C6 -63°; N4-C5-C6-O7 -49°; C5-C6-O7-H27 -145°; O1-S2-C18-C19 -25° | 6.91 |
| 5 | O1-S2-N4-C5 46°; S2-N4-C5-C6 77°; N4-C5-C6-O7 43°; C5-C6-O7-H27 161°; O1-S2-C18-C19 148° | 9.27 |

### O=S(=O)(N[C@]1(CO)C[C@H]2Nc3cc[nH]c3[C@@H]2C1)c1cncnn1

| conformer | shape | ΔE (kJ/mol) |
| --- | --- | --- |
| 1 | O1-S2-N4-C5 178°; S2-N4-C5-C6 75°; N4-C5-C6-O7 55°; C5-C6-O7-H27 -84°; O1-S2-C18-C19 -97°; hydrogen bond O7-H···N23 1.99 Å | 0.00 |
| 2 | O1-S2-N4-C5 -168°; S2-N4-C5-C6 80°; N4-C5-C6-O7 55°; C5-C6-O7-H27 -65°; O1-S2-C18-C19 94° | 3.60 |
| 3 | O1-S2-N4-C5 172°; S2-N4-C5-C6 135°; N4-C5-C6-O7 52°; C5-C6-O7-H27 -165°; O1-S2-C18-C19 -85° | 6.22 |
| 4 | O1-S2-N4-C5 4°; S2-N4-C5-C6 171°; N4-C5-C6-O7 54°; C5-C6-O7-H27 -173°; O1-S2-C18-C19 122° | 6.96 |
| 5 | O1-S2-N4-C5 163°; S2-N4-C5-C6 153°; N4-C5-C6-O7 48°; C5-C6-O7-H27 73°; O1-S2-C18-C19 -95° | 8.19 |

### O=S(=O)(N[C@]1(CO)C[C@@H]2Nc3cc[nH]c3[C@H]2C1)c1cncnn1

| conformer | shape | ΔE (kJ/mol) |
| --- | --- | --- |
| 1 | O1-S2-N4-C5 -137°; S2-N4-C5-C6 -65°; N4-C5-C6-O7 -60°; C5-C6-O7-H27 83°; O1-S2-C18-C19 22°; hydrogen bond O7-H···N23 1.97 Å | 0.00 |
| 2 | O1-S2-N4-C5 138°; S2-N4-C5-C6 66°; N4-C5-C6-O7 65°; C5-C6-O7-H27 -83°; O1-S2-C18-C19 -29°; hydrogen bond O7-H···N23 2.02 Å | 1.09 |
| 3 | O1-S2-N4-C5 47°; S2-N4-C5-C6 -35°; N4-C5-C6-O7 -61°; C5-C6-O7-H27 82°; O1-S2-C18-C19 129°; hydrogen bond O7-H···O1 2.00 Å | 6.93 |
| 4 | O1-S2-N4-C5 -52°; S2-N4-C5-C6 39°; N4-C5-C6-O7 -72°; C5-C6-O7-H27 93°; O1-S2-C18-C19 -18°; hydrogen bond O7-H···O1 1.94 Å | 8.59 |
| 5 | O1-S2-N4-C5 48°; S2-N4-C5-C6 -37°; N4-C5-C6-O7 -58°; C5-C6-O7-H27 79°; O1-S2-C18-C19 16°; hydrogen bond O7-H···O1 2.00 Å | 16.05 |

### O=S(=O)(N[C@@]1(CO)C[C@H]2Nc3cc[nH]c3[C@H]2C1)c1cncnn1

| conformer | shape | ΔE (kJ/mol) |
| --- | --- | --- |
| 1 | O1-S2-N4-C5 -28°; S2-N4-C5-C6 46°; N4-C5-C6-O7 50°; C5-C6-O7-H27 -83°; O1-S2-C18-C19 -124°; hydrogen bond O7-H···O1 2.25 Å | 0.00 |
| 2 | O1-S2-N4-C5 -179°; S2-N4-C5-C6 -35°; N4-C5-C6-O7 -61°; C5-C6-O7-H27 80°; O1-S2-C18-C19 -110°; hydrogen bond O7-H···O3 2.02 Å | 16.28 |
| 3 | O1-S2-N4-C5 176°; S2-N4-C5-C6 -72°; N4-C5-C6-O7 91°; C5-C6-O7-H27 -70°; O1-S2-C18-C19 -117°; hydrogen bond O7-H···O3 1.91 Å | 27.04 |
| 4 | O1-S2-N4-C5 -51°; S2-N4-C5-C6 53°; N4-C5-C6-O7 -82°; C5-C6-O7-H27 84°; O1-S2-C18-C19 -14°; hydrogen bond O7-H···O1 1.91 Å | 28.04 |
| 5 | O1-S2-N4-C5 179°; S2-N4-C5-C6 -31°; N4-C5-C6-O7 -63°; C5-C6-O7-H27 82°; O1-S2-C18-C19 -4°; hydrogen bond O7-H···O3 2.01 Å | 28.55 |